# Bond lengths and angles (calculated, gas phase, atoms numbered as in the SMILES, hydrogens last)

## NC(=O)C(F)(F)[C@H]1CNN[C@H]1S(=O)(=O)N(B(O)O)[C@H]1NCN[C@H]1Cl

bond	length (Å)
N1-C2	1.341
C2=O3	1.217
C2-C4	1.544
C4-F5	1.361
C4-F6	1.367
C4-C7	1.520
C7-C8	1.547
C8-N9	1.482
N9-N10	1.447
N10-C11	1.450
C11-S12	1.780
S12=O13	1.437
S12=O14	1.425
S12-N15	1.632
N15-B16	1.481
B16-O17	1.350
B16-O18	1.361
N15-C19	1.458
C19-N20	1.454
N20-C21	1.446
C21-N22	1.479
N22-C23	1.415
C23-Cl24	1.827
C11-C7	1.552
C23-C19	1.545
N1-H25	1.003
N1-H26	1.004
C7-H27	1.089
C8-H28	1.087
C8-H29	1.088
N9-H30	1.011
N10-H31	1.022
C11-H32	1.092
O17-H33	0.964
O18-H34	0.959
C19-H35	1.090
N20-H36	1.013
C21-H37	1.087
C21-H38	1.094
N22-H39	1.006
C23-H40	1.085

angle	value (degrees)
N1-C2-O3	124.9
N1-C2-C4	114.0
O3-C2-C4	120.9
C2-C4-F5	109.2
C2-C4-F6	105.9
C2-C4-C7	118.6
F5-C4-F6	105.6
F5-C4-C7	109.6
F6-C4-C7	107.1
C4-C7-C8	111.9
C4-C7-C11	118.8
C8-C7-C11	100.8
C7-C8-N9	103.8
C8-N9-N10	107.0

## NC(=O)C(F)(F)[C@H]1CNN[C@H]1S(=O)(=O)N(B(O)O)[C@H]1NCN[C@@H]1Cl

bond	length (Å)
N1-C2	1.345
C2=O3	1.212
C2-C4	1.546
C4-F5	1.354
C4-F6	1.359
C4-C7	1.525
C7-C8	1.545
C8-N9	1.488
N9-N10	1.435
N10-C11	1.454
C11-S12	1.798
S12=O13	1.427
S12=O14	1.435
S12-N15	1.629
N15-B16	1.470
B16-O17	1.362
B16-O18	1.349
N15-C19	1.505
C19-N20	1.441
N20-C21	1.480
C21-N22	1.455
N22-C23	1.433
C23-Cl24	1.797
C11-C7	1.541
C23-C19	1.538
N1-H25	1.007
N1-H26	1.004
C7-H27	1.089
C8-H28	1.088
C8-H29	1.086
N9-H30	1.011
N10-H31	1.014
C11-H32	1.096
O17-H33	0.959
O18-H34	0.966
C19-H35	1.083
N20-H36	1.008
C21-H37	1.090
C21-H38	1.087
N22-H39	1.012
C23-H40	1.083

angle	value (degrees)
N1-C2-O3	125.3
N1-C2-C4	114.8
O3-C2-C4	119.9
C2-C4-F5	106.9
C2-C4-F6	110.1
C2-C4-C7	116.7
F5-C4-F6	106.5
F5-C4-C7	106.5
F6-C4-C7	109.6
C4-C7-C8	110.8
C4-C7-C11	119.5
C8-C7-C11	99.6
C7-C8-N9	106.6
C8-N9-N10	109.3

## NC(=O)C(F)(F)[C@H]1CNN[C@H]1S(=O)(=O)N(B(O)O)[C@@H]1NCN[C@@H]1Cl

bond	length (Å)
N1-C2	1.351
C2=O3	1.211
C2-C4	1.543
C4-F5	1.361
C4-F6	1.353
C4-C7	1.522
C7-C8	1.551
C8-N9	1.488
N9-N10	1.433
N10-C11	1.458
C11-S12	1.787
S12=O13	1.423
S12=O14	1.430
S12-N15	1.640
N15-B16	1.469
B16-O17	1.357
B16-O18	1.358
N15-C19	1.450
C19-N20	1.457
N20-C21	1.450
C21-N22	1.479
N22-C23	1.406
C23-Cl24	1.856
C11-C7	1.541
C23-C19	1.537
N1-H25	1.003
N1-H26	1.004
C7-H27	1.089
C8-H28	1.088
C8-H29	1.086
N9-H30	1.011
N10-H31	1.015
C11-H32	1.092
O17-H33	0.967
O18-H34	0.959
C19-H35	1.092
N20-H36	1.015
C21-H37	1.087
C21-H38	1.092
N22-H39	1.005
C23-H40	1.083

angle	value (degrees)
N1-C2-O3	125.1
N1-C2-C4	113.8
O3-C2-C4	121.0
C2-C4-F5	108.3
C2-C4-F6	108.3
C2-C4-C7	111.8
F5-C4-F6	106.9
F5-C4-C7	110.5
F6-C4-C7	110.8
C4-C7-C8	110.7
C4-C7-C11	116.7
C8-C7-C11	99.6
C7-C8-N9	106.8
C8-N9-N10	108.2